A distorted molecule: calculated positions (Å) and forces (eV/Å, ±0.009); atoms in the order of the SMILES, hydrogens last

CC(C)[C@@H]1C(=O)OC[C@H]1c1cccs1

Energy above the relaxed shape: 1.738 eV

atom x y z Fx Fy Fz
C1 0.077 1.713 1.474 -0.810 1.143 -2.201
C2 -0.507 0.376 1.907 1.130 0.275 -1.650
C3 0.602 -0.414 2.573 -4.145 -2.148 2.828
C4 -1.019 -0.371 0.646 -2.952 1.840 -0.118
C5 -1.875 -1.587 1.012 -0.676 0.324 4.940
O6 -2.462 -1.787 2.118 1.695 0.928 -3.831
O7 -1.813 -2.498 0.095 0.347 -1.267 -2.325
C8 -0.996 -2.065 -1.060 -1.329 3.636 3.034
C9 -0.083 -0.849 -0.445 -1.727 -5.169 2.897
C10 0.426 -0.056 -1.449 -0.710 4.185 -2.399
C11 1.692 0.196 -1.831 1.431 -1.726 0.994
C12 1.858 1.202 -2.765 -0.311 1.837 -2.685
C13 0.641 1.778 -3.171 1.079 -0.300 0.705
S14 -0.710 1.159 -2.258 1.992 -1.063 -0.033
H15 0.894 1.673 0.703 -0.430 -0.325 1.042
H16 -0.675 2.377 0.951 0.350 -0.852 0.502
H17 0.358 2.296 2.314 0.715 0.379 0.834
H18 -1.335 0.591 2.560 -0.365 -0.369 0.246
H19 0.187 -1.467 2.865 0.743 1.663 -0.506
H20 1.362 -0.553 1.935 2.983 -0.333 -2.071
H21 0.912 0.017 3.511 0.284 0.362 0.125
H22 -1.818 0.314 0.131 1.249 -0.798 0.813
H23 -1.658 -1.675 -1.816 -0.192 0.070 -0.263
H24 -0.454 -2.854 -1.376 1.722 -2.561 -0.985
H25 0.709 -1.366 0.142 0.019 0.192 -0.792
H26 2.538 -0.418 -1.444 -0.784 0.635 -0.261
H27 2.830 1.449 -3.277 -1.243 -0.234 0.776
H28 0.516 2.550 -3.931 -0.066 -0.323 0.385

Bond to hydrogen, length, relaxed length, force on H away from its neighbour:
C1–H15 1.124 1.091 -1.016
C1–H16 1.131 1.091 -0.965
C1–H17 1.060 1.090 1.058
C2–H18 1.076 1.092 0.356
C3–H19 1.169 1.089 -1.888
C3–H20 1.002 1.090 3.627
C3–H21 1.078 1.090 0.335
C4–H22 1.172 1.098 -1.676
C8–H23 1.078 1.091 0.328
C8–H24 1.008 1.086 3.239
C9–H25 1.113 1.092 -0.493
C11–H26 1.115 1.081 -1.035
C12–H27 1.126 1.078 -1.477
C13–H28 1.091 1.077 -0.489